## Computed conformers of C1CC(CNc2nnsn2)CCO1 (gas phase, atoms numbered as in the SMILES, hydrogens last, machine-learned potential, ±0.4 kJ/mol)

conformer	shape	relative energy (kJ/mol)
1	C2-C3-C4-N5 -62°; C3-C4-N5-C6 -71°; C4-N5-C6-N7 168°; C4 on C3 equatorial	0.00
2	C2-C3-C4-N5 -177°; C3-C4-N5-C6 69°; C4-N5-C6-N7 18°; C4 on C3 equatorial	3.41
3	C2-C3-C4-N5 -64°; C3-C4-N5-C6 -173°; C4-N5-C6-N7 -168°; C4 on C3 equatorial	4.63
4	C2-C3-C4-N5 176°; C3-C4-N5-C6 89°; C4-N5-C6-N7 18°; C4 on C3 equatorial	5.85
5	C2-C3-C4-N5 64°; C3-C4-N5-C6 174°; C4-N5-C6-N7 167°; C4 on C3 equatorial	6.91